**Conformers, calculated (isolated molecules, atoms numbered as in the SMILES, hydrogens last, machine-learned potential, ±0.004 eV)**

**COC[C@H](N)[C@@H]1CO1**

conformer: shape, energy above the lowest (eV)
- 1: C1-O2-C3-C4 176°; O2-C3-C4-N5 -59°; C3-C4-N5-H15 -65°; C3-C4-C6-C7 150°, 0.000
- 2: C1-O2-C3-C4 -177°; O2-C3-C4-N5 63°; C3-C4-N5-H15 -174°; C3-C4-C6-C7 -98°, 0.014
- 3: C1-O2-C3-C4 177°; O2-C3-C4-N5 -62°; C3-C4-N5-H15 57°; C3-C4-C6-C7 -95°, 0.015
- 4: C1-O2-C3-C4 -179°; O2-C3-C4-N5 -175°; C3-C4-N5-H15 69°; C3-C4-C6-C7 -98°, 0.045
- 5: C1-O2-C3-C4 -79°; O2-C3-C4-N5 -55°; C3-C4-N5-H15 -67°; C3-C4-C6-C7 149°, 0.060

19
COC[C@H](N)[C@@H]1CO1 conformer 1, 0.000 eV
C 0.06 0.95 -2.95
O 0.34 1.11 -1.58
C -0.39 0.20 -0.79
C 0.05 0.37 0.66
N 1.47 0.14 0.86
C -0.76 -0.55 1.53
C -0.24 -1.12 2.77
O -0.33 -1.91 1.57
H 0.32 -0.06 -3.29
H -1.00 1.13 -3.16
H 0.66 1.68 -3.49
H -1.47 0.39 -0.89
H -0.19 -0.83 -1.11
H -0.17 1.40 0.95
H 1.67 -0.84 0.66
H 1.99 0.70 0.20
H -1.84 -0.44 1.44
H -0.93 -1.41 3.55
H 0.77 -0.87 3.07

19
COC[C@H](N)[C@@H]1CO1 conformer 2, 0.014 eV
C -0.90 -2.00 -1.79
O -0.31 -0.83 -1.26
C -0.94 -0.42 -0.07
C -0.28 0.86 0.39
N -0.51 1.90 -0.61
C 1.18 0.65 0.70
C 1.63 0.43 2.07
O 1.78 1.71 1.45
H -0.37 -2.25 -2.71
H -1.96 -1.83 -2.02
H -0.82 -2.83 -1.09
H -2.00 -0.25 -0.25
H -0.83 -1.20 0.70
H -0.77 1.17 1.32
H 0.00 2.73 -0.36
H -0.16 1.58 -1.50
H 1.78 0.28 -0.11
H 0.91 0.40 2.87
H 2.56 -0.10 2.25

19
COC[C@H](N)[C@@H]1CO1 conformer 3, 0.015 eV
C 2.29 1.42 -1.37
O 1.33 1.29 -0.36
C 0.57 0.11 -0.51
C -0.39 0.01 0.65
N 0.38 -0.07 1.89
C -1.23 -1.22 0.53
C -2.55 -1.18 -0.09
O -2.42 -1.23 1.33
H 2.82 2.35 -1.19
H 1.83 1.46 -2.36
H 3.01 0.59 -1.35
H 0.02 0.13 -1.46
H 1.24 -0.77 -0.51
H -1.06 0.88 0.61
H 0.99 0.73 1.96
H -0.25 -0.05 2.68
H -0.69 -2.16 0.54
H -2.93 -0.24 -0.47
H -2.96 -2.07 -0.54

19
COC[C@H](N)[C@@H]1CO1 conformer 4, 0.045 eV
C 1.41 -2.04 1.31
O 0.38 -1.27 0.73
C 0.86 -0.47 -0.33
C -0.29 0.35 -0.88
N 0.19 1.07 -2.05
C -0.77 1.35 0.13
C -1.92 1.09 0.97
O -2.04 1.95 -0.17
H 1.87 -2.70 0.57
H 2.18 -1.40 1.73
H 0.96 -2.64 2.10
H 1.65 0.20 0.02
H 1.28 -1.10 -1.12
H -1.13 -0.33 -1.09
H 0.37 0.44 -2.81
H -0.54 1.71 -2.37
H -0.02 2.06 0.46
H -2.01 1.59 1.93
H -2.43 0.14 0.88

**COC[C@H](N)CC(=O)OC**

- 1: C1-O2-C3-C4 178°; O2-C3-C4-N5 -62°; C3-C4-N5-H17 168°; C3-C4-C6-C7 -176°; C4-C6-C7-O8 4°, 0.000
- 2: C1-O2-C3-C4 -74°; O2-C3-C4-N5 -58°; C3-C4-N5-H17 47°; C3-C4-C6-C7 -178°; C4-C6-C7-O8 9°, 0.043

**COC[C@H](N)CC1CC1**

- 1: C1-O2-C3-C4 177°; O2-C3-C4-N5 -61°; C3-C4-N5-H16 169°; C3-C4-C6-C7 180°; C4-C6-C7-C8 79°, 0.000
- 2: C1-O2-C3-C4 -178°; O2-C3-C4-N5 66°; C3-C4-N5-H16 -60°; C3-C4-C6-C7 -60°; C4-C6-C7-C8 90°, 0.013
- 3: C1-O2-C3-C4 178°; O2-C3-C4-N5 -62°; C3-C4-N5-H16 173°; C3-C4-C6-C7 -66°; C4-C6-C7-C8 -148°, 0.025
- 4: C1-O2-C3-C4 175°; O2-C3-C4-N5 -64°; C3-C4-N5-H16 172°; C3-C4-C6-C7 56°; C4-C6-C7-C8 -164°, 0.027
- 5: C1-O2-C3-C4 -178°; O2-C3-C4-N5 64°; C3-C4-N5-H16 62°; C3-C4-C6-C7 -56°; C4-C6-C7-C8 -77°, 0.044

**COC[C@H](N)CCCl**

- 1: C1-O2-C3-C4 179°; O2-C3-C4-N5 -62°; C3-C4-N5-H15 48°; C3-C4-C6-C7 172°; C4-C6-C7-Cl8 59°, 0.000
- 2: C1-O2-C3-C4 -178°; O2-C3-C4-N5 60°; C3-C4-N5-H15 -46°; C3-C4-C6-C7 -172°; C4-C6-C7-Cl8 68°, 0.000
- 3: C1-O2-C3-C4 -178°; O2-C3-C4-N5 60°; C3-C4-N5-H15 65°; C3-C4-C6-C7 -172°; C4-C6-C7-Cl8 179°, 0.044
- 4: C1-O2-C3-C4 180°; O2-C3-C4-N5 -176°; C3-C4-N5-H15 -53°; C3-C4-C6-C7 -174°; C4-C6-C7-Cl8 68°, 0.058
- 5: C1-O2-C3-C4 70°; O2-C3-C4-N5 178°; C3-C4-N5-H15 -49°; C3-C4-C6-C7 -170°; C4-C6-C7-Cl8 68°, 0.071